Distorted molecules, calculated positions (pm), relaxed positions (pm), forces (nN, ±0.014) and work on the way back, half of force times distance (zJ). Atoms in the order of the SMILES, hydrogens last

# C=CC/C=C/C=C\CC(C)=O

C1: at (170.7, 282.1, -110.4); relaxed (170.7, 282.1, -110.4); force (0.069, 0.163, 0.270); work (0)
C2: at (223.0, 159.8, -104.7); relaxed (223.0, 159.8, -104.7); force (-0.690, 0.010, -1.478); work (0)
C3: at (200.1, 58.7, -217.0); relaxed (204.2, 55.3, -210.1); force (4.488, -3.587, 7.081); work (40)
C4: at (129.3, -66.5, -163.7); relaxed (129.3, -66.5, -163.7); force (-0.122, 0.826, -1.110); work (0)
C5: at (64.8, -77.7, -46.8); relaxed (64.8, -77.7, -46.8); force (0.161, 0.175, -0.020); work (0)
C6: at (-7.9, -197.3, -8.3); relaxed (-7.9, -197.3, -8.3); force (0.083, -0.128, 0.039); work (0)
C7: at (-78.9, -214.0, 104.6); relaxed (-78.9, -214.0, 104.6); force (0.036, 0.029, -0.022); work (0)
C8: at (-98.7, -111.6, 212.6); relaxed (-98.7, -111.6, 212.6); force (0.032, -0.023, 0.022); work (0)
C9: at (-237.2, -50.0, 199.0); relaxed (-237.2, -50.0, 199.0); force (-0.095, -0.003, 0.013); work (0)
C10: at (-252.4, 57.2, 94.4); relaxed (-252.4, 57.2, 94.4); force (0.025, 0.027, 0.043); work (0)
O11: at (-329.7, -87.4, 267.6); relaxed (-329.7, -87.4, 267.6); force (0.051, 0.011, -0.027); work (0)
H12: at (187.8, 354.5, -32.0); relaxed (187.8, 354.5, -32.0); force (-0.032, 0.040, 0.003); work (0)
H13: at (109.6, 312.9, -194.2); relaxed (109.6, 312.9, -194.2); force (0.002, 0.028, 0.004); work (0)
H14: at (283.4, 131.7, -19.0); relaxed (283.4, 131.7, -19.0); force (-0.036, -0.279, -0.287); work (0)
H15: at (301.9, 23.3, -247.3); relaxed (301.9, 23.3, -247.3); force (-1.197, 0.522, -0.260); work (0)
H16: at (152.3, 98.9, -295.8); relaxed (152.3, 98.9, -295.8); force (-2.635, 2.249, -4.295); work (0)
H17: at (127.4, -150.4, -232.7); relaxed (127.4, -150.4, -232.7); force (-0.029, -0.103, 0.074); work (0)
H18: at (65.5, 6.6, 21.2); relaxed (65.5, 6.6, 21.2); force (-0.076, 0.024, -0.029); work (0)
H19: at (-4.4, -279.9, -78.6); relaxed (-4.4, -279.9, -78.6); force (0.002, 0.036, 0.030); work (0)
H20: at (-130.5, -308.0, 119.5); relaxed (-130.5, -308.0, 119.5); force (-0.023, -0.004, -0.007); work (0)
H21: at (-23.3, -33.1, 206.4); relaxed (-23.3, -33.1, 206.4); force (0.003, -0.002, 0.008); work (0)
H22: at (-93.2, -158.7, 310.6); relaxed (-93.2, -158.7, 310.6); force (0.000, 0.012, -0.018); work (0)
H23: at (-196.8, 145.7, 125.9); relaxed (-196.8, 145.7, 125.9); force (-0.010, -0.011, -0.007); work (0)
H24: at (-209.5, 24.4, -0.2); relaxed (-209.5, 24.4, -0.2); force (0.006, -0.013, -0.026); work (0)
H25: at (-357.2, 82.6, 81.9); relaxed (-357.2, 82.6, 81.9); force (-0.010, -0.001, -0.003); work (0)

Sum of the work: 40 zJ. Energy above the relaxed shape: 37 zJ

# N#CCC[C@H](Cl)C1CCC1

N1: at (-303.8, -218.8, -71.0); relaxed (-318.9, -218.2, -80.7); force (6.523, -38.591, -25.957); work (65)
C2: at (-321.1, -136.0, -16.7); relaxed (-304.9, -131.7, -5.2); force (-3.577, 42.005, 28.984); work (228)
C3: at (-285.6, -19.7, 88.2); relaxed (-281.8, -20.9, 87.5); force (-4.477, 2.711, -1.646); work (-10)
C4: at (-156.6, 70.2, 56.9); relaxed (-152.1, 53.0, 54.8); force (-2.406, -11.292, 11.376); work (80)
C5: at (-37.6, -15.1, 85.3); relaxed (-28.0, -33.7, 63.8); force (0.000, -8.331, -7.348); work (156)
Cl6: at (-22.5, -106.0, 238.4); relaxed (-6.7, -91.5, 233.4); force (0.187, 1.722, 0.607); work (12)
C7: at (83.1, 47.9, 29.7); relaxed (96.5, 39.0, 20.8); force (-7.085, -26.618, -22.160); work (170)
C8: at (111.1, 79.5, -136.0); relaxed (110.0, 73.5, -129.7); force (1.462, -12.983, 5.548); work (56)
C9: at (256.1, 27.0, -115.0); relaxed (260.5, 40.4, -118.3); force (2.720, 10.632, -0.015); work (77)
C10: at (209.9, -31.4, 11.4); relaxed (228.5, -40.2, 9.7); force (8.095, -10.863, 2.064); work (121)
H11: at (-374.8, 66.5, 75.7); relaxed (-366.7, 47.0, 81.6); force (2.983, -4.400, 1.621); work (60)
H12: at (-275.4, -72.8, 190.3); relaxed (-278.0, -60.9, 188.7); force (-0.926, 1.973, -2.700); work (15)
H13: at (-156.3, 91.7, -33.5); relaxed (-157.6, 92.6, -46.9); force (0.225, 3.304, -13.192); work (90)
H14: at (-148.6, 151.7, 115.6); relaxed (-141.6, 137.4, 123.0); force (-0.864, 4.506, 3.341); work (-23)
H15: at (-46.8, -127.8, 7.6); relaxed (-40.6, -124.4, 4.5); force (-0.144, 5.525, 3.007); work (4)
H16: at (110.6, 108.2, 75.9); relaxed (110.3, 128.2, 82.3); force (11.189, 28.552, 19.951); work (348)
H17: at (63.8, 0.0, -196.3); relaxed (57.9, -0.2, -191.0); force (-0.638, 0.599, 0.691); work (4)
H18: at (83.5, 164.6, -164.5); relaxed (81.6, 173.5, -161.8); force (-2.638, 11.336, -4.010); work (48)
H19: at (330.8, 136.0, -81.5); relaxed (318.7, 129.4, -95.3); force (-3.210, -4.737, -1.787); work (47)
H20: at (312.6, -15.8, -198.9); relaxed (306.9, -12.4, -201.0); force (-0.825, -0.593, 1.046); work (0)
H21: at (211.9, -162.3, -28.8); relaxed (208.2, -144.8, -13.3); force (-1.724, 5.536, 2.922); work (74)
H22: at (305.2, -32.9, 91.9); relaxed (297.8, -34.8, 93.1); force (-4.866, 0.004, -2.337); work (17)

Sum of the work: 1639 zJ. Energy above the relaxed shape: 1724 zJ